## Computed reaction enthalpies from bond strengths (gas phase, 298.15 K, bond dissociation enthalpies in kcal/mol, ±0.5 kcal/mol)

OCc1ccc(C2CC2)cn1 + ClCl (chlorine) → OCc1ccc(Cl)cn1 + ClC1CC1 (chlorocyclopropane)
Broken: C-C in OCc1ccc(C2CC2)cn1 114.1, Cl-Cl in ClCl (chlorine) 57.8
Formed: C-Cl in OCc1ccc(Cl)cn1 96.8, C-Cl in ClC1CC1 (chlorocyclopropane) 91.7
ΔH = 171.9 - 188.5 = -16.6 kcal/mol

Cc1nncs1 + Cl (hydrogen chloride) → ClCc1nncs1 + [H][H] (hydrogen)
Broken: C-H in Cc1nncs1 91.5, Cl-H in Cl (hydrogen chloride) 103.0
Formed: C-Cl in ClCc1nncs1 70.7, H-H in [H][H] (hydrogen) 104.1
ΔH = 194.5 - 174.8 = 19.7 kcal/mol

CN(C)C(O)C(O)C=O + OO (hydrogen peroxide) → CN(C)C(O)O + O=CC(O)O
Broken: C-C in CN(C)C(O)C(O)C=O 67.1, O-O in OO (hydrogen peroxide) 50.1
Formed: C-O in CN(C)C(O)O 99.4, C-O in O=CC(O)O 79.8
ΔH = 117.2 - 179.2 = -62.0 kcal/mol

O=C(CC(=O)C1CC1)c1ccc(Cl)cc1 + F (hydrogen fluoride) → Fc1ccc(Cl)cc1 + O=CCC(=O)C1CC1
Broken: C-C in O=C(CC(=O)C1CC1)c1ccc(Cl)cc1 100.1, F-H in F (hydrogen fluoride) 136.3
Formed: C-F in Fc1ccc(Cl)cc1 126.4, C-H in O=CCC(=O)C1CC1 89.3
ΔH = 236.4 - 215.7 = 20.7 kcal/mol